# Conformers of CN[C@@H]1C[C@@]1(C)C(=O)n1nnnc1Cc1ccc(B(O)O)nc1, computed (isolated molecules, atoms numbered as in the SMILES, hydrogens last, from a machine-learned potential, ±0.004 eV)

conformer: shape | energy above the lowest (eV)
1: C1-N2-C3-C4 166°; C4-C5-C7-O8 31°; C5-C7-N9-N10 43°; N12-C13-C14-C15 -114°; C13-C14-C15-C16 57°; hydrogen bond O21-H···N22 2.23 Å | 0.000
2: C1-N2-C3-C4 162°; C4-C5-C7-O8 43°; C5-C7-N9-N10 25°; N12-C13-C14-C15 90°; C13-C14-C15-C16 -160°; hydrogen bond O20-H···N22 2.23 Å | 0.206
3: C1-N2-C3-C4 -84°; C4-C5-C7-O8 96°; C5-C7-N9-N10 8°; N12-C13-C14-C15 -1°; C13-C14-C15-C16 -84°; hydrogen bond O21-H···N22 2.23 Å | 0.213
4: C1-N2-C3-C4 -79°; C4-C5-C7-O8 30°; C5-C7-N9-N10 111°; N12-C13-C14-C15 153°; C13-C14-C15-C16 -55°; hydrogen bond O20-H···N22 2.21 Å | 0.374
5: C1-N2-C3-C4 166°; C4-C5-C7-O8 31°; C5-C7-N9-N10 42°; N12-C13-C14-C15 -122°; C13-C14-C15-C16 -134° | 0.389